Calculated positions (Å), displacements from the relaxed shape (Å), forces (eV/Å, ±0.009) and work on the way back, half of force times distance (eV), distorted molecules. Atoms in the order of the SMILES, hydrogens last

**CC(=O)O/C=C/c1ccc(C#N)cc1**

Positions:
C1 1.15 4.69 -1.51
C2 1.30 3.16 -1.54
O3 2.06 2.51 -2.12
O4 0.37 2.64 -0.61
C5 0.39 1.24 -0.52
C6 -0.47 0.72 0.35
C7 -0.56 -0.74 0.56
C8 0.01 -1.67 -0.32
C9 -0.09 -3.05 -0.08
C10 -0.73 -3.54 1.07
C11 -0.83 -4.88 1.33
N12 -0.92 -6.02 1.53
C13 -1.31 -2.59 1.93
C14 -1.24 -1.23 1.67
H15 1.33 5.08 -0.51
H16 1.90 5.08 -2.23
H17 0.15 4.98 -1.85
H18 1.08 0.77 -1.14
H19 -1.09 1.32 0.93
H20 0.56 -1.33 -1.21
H21 0.40 -3.73 -0.73
H22 -1.83 -2.99 2.82
H23 -1.66 -0.51 2.36

Displacements:
C1 -0.01 0.01 0.01
C2 0.01 -0.04 -0.03
O3 -0.01 -0.04 0.03
O4 -0.02 -0.01 0.03
C5 0.00 -0.04 0.01
C6 -0.02 0.03 0.02
C7 -0.02 0.01 0.02
C8 -0.02 0.01 0.01
C9 -0.03 -0.01 0.00
C10 0.01 -0.04 0.01
C11 0.01 0.02 0.02
N12 0.01 0.02 0.01
C13 0.02 -0.01 0.00
C14 -0.02 -0.01 0.00
H15 0.01 0.01 0.00
H16 0.02 -0.03 -0.02
H17 0.00 0.02 -0.04
H18 -0.03 0.00 0.01
H19 0.00 -0.01 0.01
H20 0.01 0.02 0.01
H21 0.02 0.03 0.03
H22 0.02 -0.06 0.02
H23 0.02 0.00 0.01

Forces:
C1 0.38 -0.54 -0.77
C2 -2.19 2.03 2.54
O3 1.43 -1.19 -1.40
O4 0.88 -0.56 -1.08
C5 -1.11 2.34 1.00
C6 0.93 -2.43 -0.80
C7 -0.01 0.19 -0.34
C8 0.36 -0.39 -0.39
C9 -0.19 0.73 0.93
C10 0.15 3.11 -0.93
C11 -0.03 -1.16 0.13
N12 -0.07 -0.98 0.21
C13 -0.38 -0.80 0.63
C14 0.06 0.10 0.39
H15 -0.07 -0.21 -0.28
H16 -0.33 -0.03 0.43
H17 0.27 -0.12 0.21
H18 0.80 -0.72 -0.71
H19 -0.86 1.06 0.82
H20 -0.42 -0.24 0.51
H21 0.30 -0.52 -0.67
H22 0.23 0.52 -0.43
H23 -0.13 -0.18 0.00

Work:
C1 0.01
C2 0.09
O3 0.00
O4 0.02
C5 0.04
C6 0.05
C7 0.00
C8 0.01
C9 0.00
C10 0.07
C11 0.01
N12 0.01
C13 0.00
C14 0.00
H15 0.00
H16 0.01
H17 0.01
H18 0.02
H19 0.00
H20 0.00
H21 0.01
H22 0.02
H23 0.00

Sum of the work: 0.38 eV. Energy above the relaxed shape: 0.35 eV

**O=C[C@@H]1CC[C@H](c2ccccc2)C1**

Positions:
O1 2.64 -1.40 -0.85
C2 2.01 -2.38 -0.52
C3 0.89 -2.41 0.48
C4 -0.42 -2.68 -0.29
C5 -0.84 -1.28 -0.72
C6 -0.60 -0.43 0.53
C7 -0.51 1.05 0.24
C8 -1.51 1.91 0.66
C9 -1.46 3.27 0.36
C10 -0.39 3.78 -0.35
C11 0.63 2.93 -0.77
C12 0.57 1.57 -0.48
C13 0.67 -1.05 1.17
H14 2.22 -3.36 -1.00
H15 1.11 -3.22 1.18
H16 -1.16 -3.11 0.39
H17 -0.29 -3.38 -1.12
H18 -1.88 -1.23 -1.06
H19 -0.20 -0.93 -1.54
H20 -1.44 -0.59 1.21
H21 -2.35 1.52 1.22
H22 -2.25 3.93 0.70
H23 -0.34 4.84 -0.58
H24 1.47 3.32 -1.33
H25 1.37 0.92 -0.80
H26 1.54 -0.41 1.02
H27 0.55 -1.16 2.12

Displacements:
O1 0.00 0.00 0.00
C2 0.00 0.00 0.00
C3 0.00 0.00 0.00
C4 0.00 0.00 0.00
C5 0.00 0.00 0.00
C6 0.00 0.00 0.00
C7 0.00 0.00 0.00
C8 0.00 0.00 0.00
C9 0.00 0.00 0.00
C10 0.00 0.00 0.00
C11 0.00 0.00 0.00
C12 0.00 0.00 0.00
C13 0.00 0.00 0.00
H14 0.00 0.00 0.00
H15 0.00 0.00 0.00
H16 0.00 0.00 0.00
H17 0.00 0.00 0.00
H18 0.00 0.00 0.00
H19 0.00 0.00 0.00
H20 0.00 0.00 0.00
H21 0.00 0.00 0.00
H22 0.00 0.00 0.00
H23 0.00 0.00 0.00
H24 0.00 0.00 0.00
H25 0.00 0.00 0.00
H26 0.00 0.00 0.00
H27 0.02 0.01 -0.13

Forces:
O1 -0.02 -0.03 0.01
C2 0.02 0.00 -0.02
C3 0.02 0.04 -0.08
C4 -0.01 0.02 0.00
C5 -0.02 -0.02 0.00
C6 0.06 -0.01 -0.08
C7 0.01 0.02 -0.01
C8 -0.02 0.00 0.00
C9 0.02 -0.02 0.00
C10 0.00 0.02 0.00
C11 -0.02 -0.05 0.02
C12 -0.01 0.03 -0.01
C13 0.80 0.71 -5.99
H14 0.01 0.00 0.00
H15 0.00 0.01 0.01
H16 0.00 0.00 0.00
H17 0.00 0.00 -0.01
H18 -0.01 0.00 -0.01
H19 0.00 0.00 0.01
H20 0.00 -0.01 0.02
H21 0.01 0.01 0.00
H22 -0.01 0.01 0.00
H23 0.00 -0.01 0.00
H24 0.01 0.01 -0.01
H25 0.00 -0.01 0.00
H26 0.01 0.01 -0.11
H27 -0.85 -0.74 6.25

Work:
O1 0.00
C2 0.00
C3 0.00
C4 0.00
C5 0.00
C6 0.00
C7 0.00
C8 0.00
C9 0.00
C10 0.00
C11 0.00
C12 0.00
C13 0.00
H14 0.00
H15 0.00
H16 0.00
H17 0.00
H18 0.00
H19 0.00
H20 0.00
H21 0.00
H22 0.00
H23 0.00
H24 0.00
H25 0.00
H26 0.00
H27 0.42

Sum of the work: 0.42 eV. Energy above the relaxed shape: 0.36 eV

**O=C(CCF)C1CCC1**

Positions:
O1 -0.26 -1.15 1.45
C2 0.38 -0.57 0.57
C3 1.80 -0.10 0.61
C4 2.37 -0.31 1.97
F5 3.61 0.10 2.04
C6 -0.39 -0.23 -0.74
C7 -1.82 -0.80 -0.88
C8 -2.27 0.62 -1.57
C9 -0.94 1.27 -0.91
H10 1.84 0.98 0.44
H11 2.34 -0.62 -0.15
H12 2.33 -1.39 2.31
H13 1.81 0.17 2.79
H14 0.22 -0.51 -1.50
H15 -1.96 -1.68 -1.52
H16 -2.25 -0.92 0.00
H17 -2.10 0.57 -2.61
H18 -3.15 1.08 -1.26
H19 -0.40 1.94 -1.38
H20 -1.19 1.61 0.14

Displacements:
O1 -0.03 -0.01 -0.03
C2 0.06 0.01 0.01
C3 0.05 0.01 -0.05
C4 0.04 0.02 -0.07
F5 -0.03 -0.03 -0.02
C6 0.00 0.02 -0.01
C7 0.00 -0.03 0.06
C8 -0.08 0.01 -0.05
C9 0.00 0.07 -0.08
H10 0.04 0.03 0.04
H11 -0.01 0.01 -0.06
H12 -0.01 0.00 0.01
H13 0.04 -0.04 -0.01
H14 -0.04 -0.04 0.08
H15 -0.01 -0.03 0.05
H16 0.04 0.03 -0.03
H17 -0.02 -0.05 0.00
H18 0.01 0.05 0.00
H19 -0.05 0.01 -0.01
H20 0.00 0.03 -0.02

Forces:
O1 1.57 0.50 -0.23
C2 -2.93 0.22 -1.00
C3 -0.57 0.47 1.08
C4 -2.47 -2.65 2.18
F5 3.25 1.13 -0.11
C6 -1.19 0.96 2.62
C7 1.29 2.18 -4.60
C8 3.58 -1.19 1.87
C9 -3.64 -4.96 3.66
H10 -0.17 -0.27 -0.47
H11 0.45 -0.14 -0.41
H12 0.06 0.91 -0.80
H13 -0.18 0.20 -0.74
H14 1.68 -0.59 -2.60
H15 0.16 0.25 0.30
H16 -1.84 -0.59 3.77
H17 -0.30 0.01 -1.07
H18 -1.55 0.45 0.20
H19 2.62 3.23 -2.54
H20 0.18 -0.11 -1.10

Work:
O1 0.02
C2 0.09
C3 0.04
C4 0.15
F5 0.06
C6 0.00
C7 0.17
C8 0.20
C9 0.32
H10 0.02
H11 -0.01
H12 0.00
H13 0.00
H14 0.13
H15 0.00
H16 0.10
H17 0.00
H18 0.00
H19 0.04
H20 -0.01

Sum of the work: 1.32 eV. Energy above the relaxed shape: 1.26 eV

**C=CCC=C=O**

Positions:
C1 -0.42 1.63 -0.61
C2 0.37 0.70 -1.06
C3 0.60 -0.55 -0.34
C4 0.17 -0.62 1.04
C5 -0.68 -1.53 1.45
O6 -1.64 -2.21 1.84
H7 -0.54 2.52 -1.26
H8 -0.92 1.57 0.36
H9 0.85 0.76 -1.98
H10 1.78 -0.67 -0.22
H11 0.33 -1.43 -0.77
H12 0.44 0.02 1.88

Displacements:
C1 0.00 -0.02 0.03
C2 0.00 0.03 0.00
C3 -0.06 0.05 -0.03
C4 0.08 0.03 -0.04
C5 0.16 -0.01 0.02
O6 0.01 0.08 0.11
H7 0.03 -0.02 -0.02
H8 0.02 -0.03 0.05
H9 -0.02 0.00 0.04
H10 0.04 0.07 0.04
H11 0.05 0.02 0.12
H12 0.02 -0.02 0.03

Forces:
C1 -0.80 2.32 -0.30
C2 -0.58 -1.39 0.82
C3 5.15 0.79 1.56
C4 -1.32 -0.22 2.09
C5 -5.39 -2.69 1.93
O6 4.82 2.74 -1.80
H7 -0.22 -0.40 0.82
H8 0.03 0.05 -0.40
H9 0.75 0.37 -1.68
H10 -1.97 0.19 -0.77
H11 -0.88 -1.97 -1.84
H12 0.41 0.18 -0.41

Work:
C1 0.03
C2 0.02
C3 0.16
C4 0.10
C5 0.40
O6 -0.03
H7 0.01
H8 0.01
H9 0.04
H10 0.05
H11 0.15
H12 0.00

Sum of the work: 0.93 eV. Energy above the relaxed shape: 0.95 eV

**CO[C@@H]1C(=O)N[C@@H]1S(C)(=O)=O**

Positions:
C1 0.46 2.35 0.70
O2 -0.52 1.41 0.27
C3 -0.24 0.92 -0.91
C4 -1.41 -0.06 -1.53
O5 -2.51 0.22 -1.83
N6 -0.58 -1.02 -1.77
C7 0.57 -0.49 -0.98
S8 1.04 -1.31 0.48
C9 -0.56 -1.45 1.41
O10 1.38 -2.62 0.21
O11 1.90 -0.50 1.29
H12 1.37 1.95 0.94
H13 0.53 3.18 0.05
H14 0.12 2.78 1.80
H15 0.19 1.57 -1.54
H16 -0.65 -1.97 -2.17
H17 1.58 -0.44 -1.48
H18 -0.30 -2.02 2.29
H19 -1.23 -1.98 0.82
H20 -1.03 -0.52 1.64

Displacements:
C1 0.03 -0.02 -0.07
O2 0.02 -0.01 -0.08
C3 0.01 0.06 -0.04
C4 -0.03 -0.10 0.00
O5 0.01 0.00 -0.01
N6 -0.05 0.01 -0.08
C7 -0.01 -0.02 -0.02
S8 0.07 0.03 -0.08
C9 -0.01 0.02 -0.03
O10 0.02 0.04 0.05
O11 0.02 0.01 0.00
H12 -0.03 0.05 0.01
H13 0.01 0.01 0.02
H14 0.05 -0.01 0.09
H15 0.04 -0.03 0.04
H16 -0.02 -0.05 -0.02
H17 0.04 -0.01 0.01
H18 0.00 0.00 -0.05
H19 0.04 0.05 -0.02
H20 -0.12 -0.05 -0.03

Forces:
C1 -3.45 1.66 3.99
O2 -0.07 1.44 2.28
C3 -1.73 -6.00 0.91
C4 0.42 5.08 0.20
O5 -2.28 -0.41 -0.29
N6 3.76 -3.90 0.34
C7 1.24 0.93 -2.01
S8 -3.67 3.19 4.46
C9 1.89 0.25 -0.09
O10 1.50 -4.05 -1.63
O11 0.07 0.20 -1.06
H12 2.57 -1.59 0.01
H13 0.08 0.94 -0.99
H14 0.40 -1.00 -2.88
H15 1.33 2.46 -2.81
H16 -0.24 1.07 0.44
H17 -1.08 -0.01 -0.18
H18 0.06 0.05 0.08
H19 -0.98 -1.18 -1.04
H20 0.18 0.87 0.28

Work:
C1 0.21
O2 0.10
C3 0.21
C4 0.26
O5 0.01
N6 0.13
C7 0.00
S8 0.26
C9 0.01
O10 0.11
O11 0.00
H12 0.08
H13 0.00
H14 0.11
H15 0.07
H16 0.03
H17 0.02
H18 0.00
H19 0.04
H20 0.04

Sum of the work: 1.67 eV. Energy above the relaxed shape: 1.72 eV